Electron affinities of radicals, computed (isolated molecules, 298.15 K, ±0.02 eV):

radical                           anion                                 electron affinity (eV)
O=C1[CH]C(=O)N(C(=O)O)C(=O)N1     O=C(O)n1c(=O)[cH-]c(=O)[nH]c1=O       4.191
O=C1CC(=O)N(C(=O)O)C(=O)[N]1      O=C1CC(=O)N(C(=O)O)C(=O)[N-]1         5.014
O=C1[CH]C(=O)N(C(F)(F)F)C(=O)N1   O=c1[cH-]c(=O)n(C(F)(F)F)c(=O)[nH]1   3.818
O=C1CC(=O)N(C(F)(F)F)C(=O)[N]1    O=C1CC(=O)N(C(F)(F)F)C(=O)[N-]1       4.700
O=C1[CH]C(=O)N(C2CC2)C(=O)N1      O=c1[cH-]c(=O)n(C2CC2)c(=O)[nH]1      3.369
O=C1CC(=O)N(C2CC2)C(=O)[N]1       O=C1CC(=O)N(C2CC2)C(=O)[N-]1          4.221
O=C1[CH]C(=O)N(CCl)C(=O)N1        O=c1[cH-]c(=O)n(CCl)c(=O)[nH]1        3.691
O=C1CC(=O)N(CCl)C(=O)[N]1         O=C1CC(=O)N(CCl)C(=O)[N-]1            4.513
O=C1[CH]C(=O)N(CF)C(=O)N1         O=c1[cH-]c(=O)n(CF)c(=O)[nH]1         3.652
O=C1CC(=O)N(CF)C(=O)[N]1          O=C1CC(=O)N(CF)C(=O)[N-]1             4.470
O=C1[CH]C(=O)N(CO)C(=O)N1         O=c1[cH-]c(=O)n(CO)c(=O)[nH]1         3.659
O=C1CC(=O)N(CO)C(=O)[N]1          O=C1CC(=O)N(CO)C(=O)[N-]1             4.498
O=C1[CH]C(=O)N(Cc2ccccc2)C(=O)N1  O=c1[cH-]c(=O)n(Cc2ccccc2)c(=O)[nH]1  3.494
O=C1CC(=O)N(Cc2ccccc2)C(=O)[N]1   O=C1CC(=O)N(Cc2ccccc2)C(=O)[N-]1      4.309
O=C1[CH]C(=O)N(O)C(=O)N1          O=c1[cH-]c(=O)n(O)c(=O)[nH]1          3.722
[O]N1C(=O)CC(=O)NC1=O             O=C1CC(=O)N([O-])C(=O)N1              2.684
O=C1CC(=O)N(O)C(=O)[N]1           O=C1CC(=O)N(O)C(=O)[N-]1              4.622